**Conformers, calculated (gas phase, atoms numbered as in the SMILES, hydrogens last, machine-learned potential, ±0.4 kJ/mol)**

C=CCCC[C@@H](Br)C#CC

{"conformer": "1", "shape": "C1-C2-C3-C4 122°; C2-C3-C4-C5 -57°; C3-C4-C5-C6 -57°; C4-C5-C6-Br7 180°", "energy_above_the_lowest_kj_per_mol": 0.00}
{"conformer": "2", "shape": "C1-C2-C3-C4 -121°; C2-C3-C4-C5 64°; C3-C4-C5-C6 -179°; C4-C5-C6-Br7 -67°", "energy_above_the_lowest_kj_per_mol": 0.77}
{"conformer": "3", "shape": "C1-C2-C3-C4 119°; C2-C3-C4-C5 -65°; C3-C4-C5-C6 -177°; C4-C5-C6-Br7 -66°", "energy_above_the_lowest_kj_per_mol": 0.96}
{"conformer": "4", "shape": "C1-C2-C3-C4 -119°; C2-C3-C4-C5 64°; C3-C4-C5-C6 180°; C4-C5-C6-Br7 174°", "energy_above_the_lowest_kj_per_mol": 1.05}
{"conformer": "5", "shape": "C1-C2-C3-C4 -117°; C2-C3-C4-C5 179°; C3-C4-C5-C6 -180°; C4-C5-C6-Br7 174°", "energy_above_the_lowest_kj_per_mol": 1.17}

CC(=O)N[C@@H]1Cc2nc(C(F)F)nc(Br)c2[C@@H](Cl)C1

{"conformer": "1", "shape": "C1-C2-N4-C5 -179°; C2-N4-C5-C6 63°; N8-C9-C10-F11 119°", "energy_above_the_lowest_kj_per_mol": 0.00}
{"conformer": "2", "shape": "C1-C2-N4-C5 179°; C2-N4-C5-C6 -161°; N8-C9-C10-F11 53°", "energy_above_the_lowest_kj_per_mol": 2.70}
{"conformer": "3", "shape": "C1-C2-N4-C5 179°; C2-N4-C5-C6 -76°; N8-C9-C10-F11 127°", "energy_above_the_lowest_kj_per_mol": 3.13}
{"conformer": "4", "shape": "C1-C2-N4-C5 -178°; C2-N4-C5-C6 -161°; N8-C9-C10-F11 127°", "energy_above_the_lowest_kj_per_mol": 3.56}

C[C@@]1(Cc2ccccc2C=O)[C@H](F)[C@H]1/C=N\O

{"conformer": "1", "shape": "C1-C2-C3-C4 57°; C2-C3-C4-C5 81°; C8-C9-C10-O11 -173°; C12-C14-C15-N16 -160°; C15-N16-O17-H31 179°", "energy_above_the_lowest_kj_per_mol": 0.00}
{"conformer": "2", "shape": "C1-C2-C3-C4 -66°; C2-C3-C4-C5 -22°; C8-C9-C10-O11 -173°; C12-C14-C15-N16 -166°; C15-N16-O17-H31 177°", "energy_above_the_lowest_kj_per_mol": 3.30}
{"conformer": "3", "shape": "C1-C2-C3-C4 -49°; C2-C3-C4-C5 92°; C8-C9-C10-O11 -4°; C12-C14-C15-N16 175°; C15-N16-O17-H31 178°", "energy_above_the_lowest_kj_per_mol": 3.41}